## Bond lengths and angles (calculated, gas phase, atoms numbered as in the SMILES, hydrogens last)

### S[C@@H]1CCC[C@H](/N=C\C2CNNC2)C1

bond: length (Å)
S1-C2: 1.817
C2-C3: 1.524
C3-C4: 1.527
C4-C5: 1.523
C5-C6: 1.523
C6-N7: 1.458
N7=C8: 1.271
C8-C9: 1.500
C9-C10: 1.539
C10-N11: 1.461
N11-N12: 1.432
N12-C13: 1.479
C6-C14: 1.529
C14-C2: 1.524
C13-C9: 1.547
S1-H15: 1.339
C2-H16: 1.095
C3-H17: 1.090
C3-H18: 1.094
C4-H19: 1.094
C4-H20: 1.090
C5-H21: 1.093
C5-H22: 1.091
C6-H23: 1.098
C8-H24: 1.093
C9-H25: 1.088
C10-H26: 1.089
C10-H27: 1.093
N11-H28: 1.013
N12-H29: 1.011
C13-H30: 1.091
C13-H31: 1.089
C14-H32: 1.091
C14-H33: 1.094

angle: value (degrees)
S1-C2-C3: 112.6
S1-C2-C14: 111.9
C3-C2-C14: 111.2
C2-C3-C4: 110.7
C3-C4-C5: 111.2
C4-C5-C6: 111.2
C5-C6-N7: 108.9
C5-C6-C14: 110.5
N7-C6-C14: 109.3
C6-N7-C8: 119.9
N7-C8-C9: 130.3
C8-C9-C10: 112.0
C8-C9-C13: 112.4
C10-C9-C13: 101.7

### CO/C(CBr)=N\CC(=O)O

bond: length (Å)
C1-O2: 1.429
O2-C3: 1.346
C3-C4: 1.493
C4-Br5: 1.948
C3=N6: 1.269
N6-C7: 1.451
C7-C8: 1.520
C8=O9: 1.199
C8-O10: 1.337
C1-H11: 1.084
C1-H12: 1.088
C1-H13: 1.089
C4-H14: 1.084
C4-H15: 1.081
C7-H16: 1.091
C7-H17: 1.091
O10-H18: 0.973

angle: value (degrees)
C1-O2-C3: 119.7
O2-C3-C4: 120.4
O2-C3-N6: 120.6
C4-C3-N6: 119.0
C3-C4-Br5: 110.0
C3-N6-C7: 117.9
N6-C7-C8: 110.6
C7-C8-O9: 122.3
C7-C8-O10: 115.0
O9-C8-O10: 122.7

### C[C@@]1(F)[C@H](S(N)(=O)=O)[C@@]1(NC(=O)c1cnns1)C(F)(F)F

bond: length (Å)
C1-C2: 1.494
C2-F3: 1.365
C2-C4: 1.496
C4-S5: 1.775
S5-N6: 1.616
S5=O7: 1.423
S5=O8: 1.422
C4-C9: 1.527
C9-N10: 1.421
N10-C11: 1.368
C11=O12: 1.217
C11-C13: 1.477
C13:C14: 1.373
C14:N15: 1.361
N15:N16: 1.291
N16:S17: 1.672
C9-C18: 1.516
C18-F19: 1.338
C18-F20: 1.338
C18-F21: 1.326
C9-C2: 1.512
S17:C13: 1.689
C1-H22: 1.088
C1-H23: 1.088
C1-H24: 1.085
C4-H25: 1.081
N6-H26: 1.008
N6-H27: 1.014
N10-H28: 1.008
C14-H29: 1.078

angle: value (degrees)
C1-C2-F3: 110.9
C1-C2-C4: 122.6
C1-C2-C9: 125.2
F3-C2-C4: 116.6
F3-C2-C9: 112.3
C4-C2-C9: 61.0
C2-C4-S5: 122.8
C2-C4-C9: 60.0
S5-C4-C9: 124.9
C4-S5-N6: 105.8
C4-S5-O7: 104.8
C4-S5-O8: 108.2
N6-S5-O7: 107.1
N6-S5-O8: 107.7

### C=C[C@@H]1CC[C@@H]2[C@@H]1CCCC[C@@H]2[C@H](O)N1CCCCC1

bond: length (Å)
C1=C2: 1.333
C2-C3: 1.497
C3-C4: 1.555
C4-C5: 1.541
C5-C6: 1.530
C6-C7: 1.532
C7-C8: 1.535
C8-C9: 1.529
C9-C10: 1.531
C10-C11: 1.528
C11-C12: 1.533
C12-C13: 1.532
C13-O14: 1.432
C13-N15: 1.444
N15-C16: 1.461
C16-C17: 1.520
C17-C18: 1.523
C18-C19: 1.523
C19-C20: 1.521
C7-C3: 1.550
C20-N15: 1.458
C12-C6: 1.537
C1-H21: 1.081
C1-H22: 1.083
C2-H23: 1.087
C3-H24: 1.092
C4-H25: 1.089
C4-H26: 1.090
C5-H27: 1.089
C5-H28: 1.091
C6-H29: 1.096
C7-H30: 1.095
C8-H31: 1.094
C8-H32: 1.092
C9-H33: 1.093
C9-H34: 1.092
C10-H35: 1.094
C10-H36: 1.092
C11-H37: 1.090
C11-H38: 1.094
C12-H39: 1.098
C13-H40: 1.089
O14-H41: 0.961
C16-H42: 1.091
C16-H43: 1.100
C17-H44: 1.092
C17-H45: 1.091
C18-H46: 1.090
C18-H47: 1.094
C19-H48: 1.093
C19-H49: 1.091
C20-H50: 1.089
C20-H51: 1.103

angle: value (degrees)
C1-C2-C3: 124.6
C2-C3-C4: 111.2
C2-C3-C7: 113.1
C4-C3-C7: 103.9
C3-C4-C5: 106.3
C4-C5-C6: 103.9
C5-C6-C7: 101.5
C5-C6-C12: 117.7
C7-C6-C12: 117.6
C6-C7-C8: 117.8
C6-C7-C3: 102.2
C8-C7-C3: 115.3
C7-C8-C9: 116.5
C8-C9-C10: 114.5

### C=C[C@@H]1CC[C@@H]2[C@H]([C@@H](O)N3CCCCC3)CCCC[C@@H]21

bond: length (Å)
C1=C2: 1.333
C2-C3: 1.493
C3-C4: 1.534
C4-C5: 1.538
C5-C6: 1.549
C6-C7: 1.537
C7-C8: 1.532
C8-O9: 1.433
C8-N10: 1.444
N10-C11: 1.456
C11-C12: 1.520
C12-C13: 1.523
C13-C14: 1.523
C14-C15: 1.521
C7-C16: 1.532
C16-C17: 1.527
C17-C18: 1.529
C18-C19: 1.530
C19-C20: 1.531
C20-C3: 1.545
C20-C6: 1.543
C15-N10: 1.460
C1-H21: 1.083
C1-H22: 1.081
C2-H23: 1.086
C3-H24: 1.095
C4-H25: 1.089
C4-H26: 1.092
C5-H27: 1.090
C5-H28: 1.090
C6-H29: 1.090
C7-H30: 1.094
C8-H31: 1.095
O9-H32: 0.959
C11-H33: 1.092
C11-H34: 1.105
C12-H35: 1.091
C12-H36: 1.092
C13-H37: 1.094
C13-H38: 1.090
C14-H39: 1.091
C14-H40: 1.093
C15-H41: 1.088
C15-H42: 1.100
C16-H43: 1.091
C16-H44: 1.089
C17-H45: 1.093
C17-H46: 1.093
C18-H47: 1.093
C18-H48: 1.091
C19-H49: 1.091
C19-H50: 1.094
C20-H51: 1.094

angle: value (degrees)
C1-C2-C3: 124.4
C2-C3-C4: 113.7
C2-C3-C20: 116.3
C4-C3-C20: 103.0
C3-C4-C5: 104.9
C4-C5-C6: 105.8
C5-C6-C7: 114.9
C5-C6-C20: 105.5
C7-C6-C20: 117.5
C6-C7-C8: 109.1
C6-C7-C16: 113.2
C8-C7-C16: 111.5
C7-C8-O9: 106.0
C7-C8-N10: 113.9